# Effects of one substituent (computed, isolated molecules, 298.15 K, ±2 kJ/mol)

## Bond dissociation enthalpy

substituent: molecule | product | bond dissociation enthalpy (kJ/mol)
- methoxy: COC(NC(=O)c1ccccc1)SC | COC(N[C]=O)SC + [c]1ccccc1 | 423.6
- ethyl: CCC(NC(=O)c1ccccc1)SC | CCC(N[C]=O)SC + [c]1ccccc1 | 423.6
- aminomethyl: CSC(CN)NC(=O)c1ccccc1 | CSC(CN)N[C]=O + [c]1ccccc1 | 423.6
- methylthio: CSC(NC(=O)c1ccccc1)SC | CSC(N[C]=O)SC + [c]1ccccc1 | 424.8
- hydroxymethyl: CSC(CO)NC(=O)c1ccccc1 | CSC(CO)N[C]=O + [c]1ccccc1 | 426.3
- mercapto: CSC(S)NC(=O)c1ccccc1 | CSC(S)N[C]=O + [c]1ccccc1 | 426.4
- acetyl: CSC(NC(=O)c1ccccc1)C(C)=O | CSC(N[C]=O)C(C)=O + [c]1ccccc1 | 427.6
- carboxy: CSC(NC(=O)c1ccccc1)C(=O)O | CSC(N[C]=O)C(=O)O + [c]1ccccc1 | 431.6

- dimethylamino: CN(C)c1cc(S(C)(=O)=O)[nH]n1 | CN(C)c1[c]c(S(C)(=O)=O)[nH]n1 + [H] | 506.5
- tert-butyl: CC(C)(C)c1cc(S(C)(=O)=O)[nH]n1 | CC(C)(C)c1[c]c(S(C)(=O)=O)[nH]n1 + [H] | 506.5
- ethyl: CCc1cc(S(C)(=O)=O)[nH]n1 | CCc1[c]c(S(C)(=O)=O)[nH]n1 + [H] | 507.4
- cyclopropyl: CS(=O)(=O)c1cc(C2CC2)n[nH]1 | CS(=O)(=O)c1[c]c(C2CC2)n[nH]1 + [H] | 508.1
- acetoxy: CC(=O)Oc1cc(S(C)(=O)=O)[nH]n1 | CC(=O)Oc1[c]c(S(C)(=O)=O)[nH]n1 + [H] | 511.1
- mercapto: CS(=O)(=O)c1cc(S)n[nH]1 | CS(=O)(=O)c1[c]c(S)n[nH]1 + [H] | 511.5
- acetyl: CC(=O)c1cc(S(C)(=O)=O)[nH]n1 | CC(=O)c1[c]c(S(C)(=O)=O)[nH]n1 + [H] | 515.2
- fluoro: CS(=O)(=O)c1cc(F)n[nH]1 | CS(=O)(=O)c1[c]c(F)n[nH]1 + [H] | 516.1

## Proton affinity

substituent: molecule | product | proton affinity (kJ/mol)
- nitro: C#Cc1nc([N+](=O)[O-])cs1 | C#Cc1[nH+]c([N+](=O)[O-])cs1 | 853.2
- methylsulfonyl: C#Cc1nc(S(C)(=O)=O)cs1 | C#Cc1[nH+]c(S(C)(=O)=O)cs1 | 877.1
- bromo: C#Cc1nc(Br)cs1 | C#Cc1[nH+]c(Br)cs1 | 888.5
- carboxy: C#Cc1nc(C(=O)O)cs1 | C#Cc1[nH+]c(C(=O)O)cs1 | 895.9
- mercapto: C#Cc1nc(S)cs1 | C#Cc1[nH+]c(S)cs1 | 897.7
- ethynyl: C#Cc1csc(C#C)n1 | C#Cc1csc(C#C)[nH+]1 | 905.8
- vinyl: C#Cc1nc(C=C)cs1 | C#Cc1[nH+]c(C=C)cs1 | 914.3
- tert-butyl: C#Cc1nc(C(C)(C)C)cs1 | C#Cc1[nH+]c(C(C)(C)C)cs1 | 930.8